Conformers of COC[C@H]1CC[C@H](c2ccc(C)cc2)CC1 (computed, isolated molecules, atoms numbered as in the SMILES, hydrogens last, ±0.1 kcal/mol)

{"conformer": "1", "shape": "C1-O2-C3-C4 179°; O2-C3-C4-C5 175°; C6-C7-C8-C9 117°; C3 on C4 equatorial; C8 on C7 equatorial", "relative_energy_kcal_per_mol": 0.00}
{"conformer": "2", "shape": "C1-O2-C3-C4 180°; O2-C3-C4-C5 -62°; C6-C7-C8-C9 -62°; C3 on C4 equatorial; C8 on C7 equatorial", "relative_energy_kcal_per_mol": 0.29}
{"conformer": "3", "shape": "C1-O2-C3-C4 76°; O2-C3-C4-C5 56°; C6-C7-C8-C9 118°; C3 on C4 equatorial; C8 on C7 equatorial", "relative_energy_kcal_per_mol": 1.08}